# Geometry (computed, gas phase, Å, at the energy minimum)

## C=C[C@@H](F)C[C@H](C=C)c1ccc(C#N)cc1, C14H14FN

Rotational constants (GHz): 0.736, 0.320, 0.266

30
C=C[C@@H](F)C[C@H](C=C)c1ccc(C#N)cc1
C -0.842 -0.145 2.692
N -3.574 1.157 4.454
H 1.256 -1.285 -0.442
H 1.311 -0.049 -2.588
H 0.824 1.811 -0.223
C -2.113 0.380 2.459
H -1.183 -2.866 -3.326
C 0.329 -0.884 -0.861
C 2.768 0.997 -0.533
C 1.426 1.407 -1.039
H -0.480 -1.177 -3.546
C -1.811 0.064 0.093
H -2.195 0.130 -0.916
H -0.594 -2.870 -0.994
H -3.587 0.882 0.981
H 2.428 1.449 1.493
C -0.354 -2.005 -1.602
C -0.062 -0.555 1.619
H 4.092 0.753 1.089
H -0.474 -0.227 3.705
H -0.219 0.728 -2.197
C 3.116 1.068 0.750
C 0.686 0.298 -1.763
C -0.689 -2.010 -2.891
H 0.926 -0.956 1.799
H 3.463 0.624 -1.277
F 1.603 2.444 -1.962
C -0.531 -0.452 0.311
C -2.599 0.482 1.153
C -2.923 0.810 3.562

## C=C/C=C/[C@@H](C=O)CCl, C7H9ClO

Rotational constants (GHz): 1.556, 0.771, 0.539

18
C=C/C=C/[C@@H](C=O)CCl
H -1.473 1.589 1.919
O 0.773 0.726 3.321
H 1.756 -0.493 2.056
C 0.724 0.133 -2.343
H 0.874 1.204 -2.411
C 0.828 0.037 2.332
H 0.227 1.449 -0.047
C 0.311 -0.392 -1.053
H 0.160 -1.464 -0.983
C -0.324 -0.157 1.364
H 1.216 -0.216 -4.368
C 0.092 0.373 0.024
Cl -2.987 0.118 0.889
H -0.487 -1.236 1.275
C 0.914 -0.637 -3.421
H 0.766 -1.708 -3.373
H -1.796 0.166 2.912
C -1.576 0.508 1.907

## C=C/C=C\[C@@H](C=O)CCl, C7H9ClO

Rotational constants (GHz): 1.482, 0.890, 0.607

18
C=C/C=C\[C@@H](C=O)CCl
H -3.558 -1.582 -0.362
C 0.281 -0.716 0.524
H 0.872 -1.417 1.104
H -3.872 -0.052 -1.351
C -3.188 -0.648 -0.766
C 2.315 0.298 -0.546
C 1.221 1.343 1.429
C -0.986 -1.042 0.229
H 2.858 1.223 -0.708
H 0.355 1.167 -0.487
H 2.940 -0.380 0.027
H -1.357 -1.995 0.587
H -1.593 0.686 -0.969
C 0.992 0.554 0.154
O 2.310 1.606 1.875
C -1.929 -0.252 -0.546
Cl 2.041 -0.446 -2.143
H 0.299 1.653 1.951

## CCc1cnc(NC(C)=O)nc1, C8H11N3O

Rotational constants (GHz): 2.932, 0.437, 0.397

23
CCc1cnc(NC(C)=O)nc1
H -1.310 2.899 1.300
H 3.121 -1.014 -1.101
H 3.302 -1.239 0.618
C 0.283 -1.305 0.054
C -2.348 2.830 -0.587
H -1.482 3.089 -1.196
O 2.539 -4.005 -0.547
N -1.043 -1.441 0.189
H -2.789 1.962 1.336
C 2.269 -2.835 -0.366
H -2.793 -0.429 0.531
H -2.923 3.737 -0.408
C 0.257 0.929 0.360
N 0.934 -2.502 -0.182
C -1.720 -0.321 0.416
H 0.821 1.853 0.428
H -2.966 2.143 -1.164
H 0.317 -3.299 -0.218
N 0.975 -0.172 0.130
C -1.121 0.933 0.514
C -1.911 2.190 0.729
C 3.315 -1.761 -0.335
H 4.273 -2.242 -0.499

## C=C(CO/C=C/OC(C)=O)B(O)O, C7H11BO5

Rotational constants (GHz): 1.322, 0.378, 0.352

24
C=C(CO/C=C/OC(C)=O)B(O)O
O -2.255 2.092 -0.256
H 2.840 -0.637 -1.560
O 2.298 -2.254 1.197
H -4.536 0.202 0.617
C -4.330 0.871 -0.216
C 2.119 0.149 0.298
C 2.090 1.455 0.588
C 1.900 -0.308 -1.121
C -0.872 -0.112 -0.745
H 1.915 -2.433 0.332
O 2.855 -0.481 2.629
H -4.797 1.834 -0.046
C -0.274 -1.269 -1.023
H 2.304 1.803 1.588
H 1.854 2.204 -0.161
H 1.487 0.490 -1.744
O -2.253 -0.135 -0.613
H -0.403 0.843 -0.591
B 2.432 -0.916 1.410
O 1.059 -1.467 -1.213
H 2.988 -1.213 3.234
H -4.730 0.410 -1.116
H -0.839 -2.182 -1.133
C -2.851 1.055 -0.355

## CO/C(CNC(C)=O)=N\CC#N, C7H11N3O2

Rotational constants (GHz): 1.611, 0.460, 0.387

23
CO/C(CNC(C)=O)=N\CC#N
H -0.786 0.853 1.382
H -0.790 -0.818 2.912
H -1.456 -2.009 1.762
C 2.565 -1.423 -0.186
C -1.275 3.024 -2.099
C 0.506 -0.607 0.510
C 2.184 -2.798 -0.538
C -0.580 -1.718 2.337
N 1.878 -3.874 -0.830
H -1.599 -0.283 0.334
H -1.316 4.059 -1.769
H -0.323 2.837 -2.592
H -0.304 -2.523 3.006
H 3.361 -1.111 -0.857
N -0.540 1.214 -0.658
O -2.499 2.217 -0.204
C -0.684 0.305 0.441
H 2.957 -1.434 0.833
N 1.453 -0.492 -0.329
C -1.505 2.131 -0.907
O 0.551 -1.533 1.483
H 0.286 1.115 -1.225
H -2.085 2.868 -2.808